Calculated conformers of C[Si](C)(C)[C@H]1CCCc2ccccc21 (gas phase, atoms numbered as in the SMILES, hydrogens last, from a machine-learned potential, ±0.004 eV):

conformer,shape,relative energy (eV)
1,C1-Si2-C5-C6 -88°,0.000
2,C1-Si2-C5-C6 169°,0.024
3,C1-Si2-C5-C6 169°,0.177